Computed geometry (gas phase, Å, at the energy minimum)

**NS(=O)(=O)c1n[nH]cc1/C=C/[C@@]12CCCC[C@@H]1OCNCCC2, C15H24N4O3S**

Rotational constants (GHz): 0.402, 0.167, 0.158

47
NS(=O)(=O)c1n[nH]cc1/C=C/[C@@]12CCCC[C@@H]1OCNCCC2 C15H24N4O3S
N -2.4044 -0.8315 1.7594
S -1.7125 -1.1153 3.2051
O -0.5968 -1.9872 3.0102
O -2.7484 -1.4294 4.1276
C -1.0583 0.4610 3.6540
N -1.3670 0.9230 4.8595
N -0.7395 2.0995 4.9299
C -0.0514 2.4054 3.8083
C -0.2135 1.3525 2.9298
C 0.3234 1.2887 1.5744
C 0.4975 0.1547 0.8888
C 0.9749 -0.0075 -0.5275
C 2.5095 -0.2357 -0.4734
C 3.1053 -0.6569 -1.8134
C 2.4430 -1.9302 -2.3287
C 0.9223 -1.7919 -2.3860
C 0.3972 -1.3623 -1.0242
O -1.0199 -1.4760 -0.8681
C -1.8660 -1.2137 -1.9893
N -1.8567 0.1211 -2.4892
C -1.8954 1.1545 -1.4574
C -0.6188 1.9795 -1.3993
C 0.7125 1.2131 -1.4367
H -1.9112 -1.2149 0.9566
H -3.3971 -1.0039 1.7855
H -0.8295 2.6436 5.7675
H 0.4965 3.3260 3.7076
H 0.5618 2.2456 1.1248
H 0.3225 -0.7796 1.4090
H 2.9797 0.6783 -0.1066
H 2.7150 -1.0134 0.2681
H 2.9883 0.1449 -2.5458
H 4.1782 -0.8174 -1.6986
H 2.6929 -2.7567 -1.6578
H 2.8306 -2.1931 -3.3134
H 0.6472 -1.0816 -3.1687
H 0.4727 -2.7504 -2.6503
H 0.7760 -2.0964 -0.3056
H -2.8556 -1.4529 -1.6014
H -1.6374 -1.8956 -2.8082
H -1.0936 0.2699 -3.1307
H -2.7380 1.8262 -1.6337
H -2.0556 0.6782 -0.4906
H -0.6762 2.6135 -0.5157
H -0.6028 2.6604 -2.2557
H 1.4956 1.9470 -1.2236
H 0.9032 0.9067 -2.4666

**NS(=O)(=O)c1n[nH]cc1/C=C\[C@@]12CCCC[C@H]1OCNCCC2, C15H24N4O3S**

Rotational constants (GHz): 0.465, 0.157, 0.131

47
NS(=O)(=O)c1n[nH]cc1/C=C\[C@@]12CCCC[C@H]1OCNCCC2 C15H24N4O3S
N 5.0450 -0.4161 -2.9142
S 3.9399 0.0085 -1.7979
O 3.9694 -0.9901 -0.7837
O 4.1496 1.3839 -1.4940
C 2.3865 -0.1050 -2.6115
N 2.2725 -0.8337 -3.7166
N 0.9747 -0.7336 -4.0276
C 0.2766 0.0312 -3.1571
C 1.1609 0.4631 -2.1901
C 0.9233 1.3868 -1.0678
C 0.2322 1.1667 0.0575
C -0.4476 -0.0964 0.5505
C 0.5398 -1.2794 0.6008
C 1.6771 -1.0790 1.5943
C 1.1302 -0.8293 2.9936
C 0.1808 0.3626 2.9848
C -0.9466 0.1546 1.9870
O -1.7890 1.3097 2.0010
C -3.1264 1.0705 2.3621
N -3.7220 0.0469 1.5457
C -3.9668 0.4106 0.1578
C -2.6743 0.5814 -0.6457
C -1.6250 -0.5036 -0.3620
H 5.0901 0.2434 -3.6781
H 4.9189 -1.3666 -3.2339
H 0.6359 -1.1925 -4.8529
H -0.7731 0.2269 -3.2875
H 1.3882 2.3591 -1.1827
H 0.1623 2.0181 0.7242
H -0.0291 -2.1732 0.8821
H 0.9386 -1.4613 -0.3984
H 2.3305 -1.9515 1.5821
H 2.2912 -0.2323 1.2814
H 1.9433 -0.6572 3.6997
H 0.5916 -1.7180 3.3380
H -0.2584 0.5278 3.9706
H 0.7288 1.2715 2.7259
H -1.5319 -0.7210 2.2828
H -3.2010 0.7446 3.4059
H -3.6086 2.0497 2.2583
H -4.5563 -0.3113 1.9853
H -4.5490 -0.4020 -0.2794
H -4.5653 1.3282 0.0699
H -2.2489 1.5653 -0.4568
H -2.9551 0.5649 -1.7023
H -1.1908 -0.8549 -1.2972
H -2.1128 -1.3679 0.0958